One bond to hydrogen stretched or pressed: calculated positions (Å) and forces (eV/Å, ±0.009); atoms in the order of the SMILES, hydrogens last

| molecule | bond | relaxed length (Å) | length (Å) | force on H, away from its neighbour (eV/Å) | energy above the relaxed shape (eV) |
| --- | --- | --- | --- | --- | --- |
| CC(=O)C/C=C/[C@H]1C[C@@H]1C1CCC1 | C10–H25 | 1.093 | 1.004 | 3.644 | 0.147 |
| CC(C)C[C@](N)(C#N)P(C)C | C11–H27 | 1.089 | 1.001 | 3.800 | 0.154 |

CC(=O)C/C=C/[C@H]1C[C@@H]1C1CCC1:

31
positions, forces
C -2.918 -2.381 -2.926 -0.029 -0.019 0.038
C -3.556 -1.156 -2.323 0.009 0.005 -0.007
O -4.699 -1.151 -1.925 0.008 -0.001 0.001
C -2.673 0.076 -2.209 0.007 -0.016 -0.018
C -1.793 -0.044 -0.999 -0.028 0.005 0.028
C -0.464 -0.162 -1.046 -0.006 -0.003 -0.006
C 0.409 -0.301 0.129 0.035 -0.003 0.018
C 1.664 -1.139 0.016 -0.021 0.022 -0.011
C 1.769 0.352 0.115 -0.108 -0.038 0.014
C 2.327 1.000 1.348 -3.366 -0.551 0.454
C 2.114 0.363 2.742 -0.064 -0.005 0.034
C 2.001 1.793 3.319 0.000 -0.015 -0.008
C 1.669 2.288 1.895 -0.085 0.004 -0.017
H -2.747 -2.207 -3.988 0.000 0.001 -0.020
H -3.568 -3.242 -2.798 0.020 0.021 -0.010
H -1.948 -2.564 -2.465 -0.001 -0.001 -0.004
H -2.053 0.172 -3.103 -0.010 -0.001 0.012
H -3.328 0.942 -2.128 -0.005 0.009 0.001
H -2.298 -0.056 -0.037 0.015 -0.004 -0.021
H 0.031 -0.149 -2.014 0.007 0.003 -0.006
H -0.104 -0.336 1.082 0.008 0.008 -0.014
H 1.945 -1.717 0.884 0.006 -0.011 0.018
H 1.862 -1.612 -0.934 0.005 -0.008 -0.010
H 2.004 0.867 -0.810 0.013 0.007 -0.009
H 3.310 1.160 1.219 3.566 0.584 -0.473
H 1.157 -0.155 2.806 -0.001 -0.006 0.008
H 2.895 -0.289 3.128 0.006 0.004 -0.012
H 2.971 2.160 3.649 0.005 0.005 0.003
H 1.270 1.967 4.104 -0.002 -0.001 0.002
H 0.594 2.267 1.711 0.013 0.016 0.017
H 2.070 3.247 1.573 0.004 -0.011 0.004

CC(C)C[C@](N)(C#N)P(C)C:

28
positions, forces
C 1.491 1.906 1.126 0.000 -0.019 0.032
C 0.109 1.420 1.549 0.014 0.000 0.010
C -0.776 2.607 1.911 -0.022 -0.015 0.032
C -0.604 0.592 0.476 -0.007 -0.002 -0.016
C 0.095 -0.695 0.010 -0.011 0.015 0.005
N 0.511 -1.489 1.163 0.010 0.025 0.019
C 1.211 -0.396 -0.904 -0.009 -0.011 0.011
N 2.067 -0.236 -1.668 0.019 0.004 -0.013
P -1.189 -1.734 -0.906 0.033 -0.041 -0.038
C -0.124 -3.099 -1.520 -0.001 0.005 0.053
C -1.344 -0.782 -2.469 1.728 -3.103 -0.617
H 2.194 1.091 0.961 0.001 -0.002 -0.007
H 1.432 2.476 0.198 -0.004 0.015 -0.024
H 1.911 2.555 1.894 -0.001 0.003 0.004
H 0.209 0.800 2.445 0.000 0.006 -0.014
H -0.904 3.264 1.049 0.000 0.015 -0.020
H -1.765 2.281 2.235 0.015 0.006 -0.004
H -0.332 3.193 2.715 -0.001 -0.005 -0.008
H -0.780 1.226 -0.398 0.001 -0.009 0.009
H -1.580 0.294 0.867 0.004 -0.001 -0.003
H 1.168 -0.967 1.732 -0.013 -0.014 -0.013
H 0.987 -2.329 0.862 0.006 -0.015 -0.003
H -0.708 -3.675 -2.236 -0.014 -0.011 -0.013
H 0.779 -2.737 -2.013 0.004 0.003 -0.006
H 0.141 -3.771 -0.704 0.001 0.000 -0.011
H -1.960 -1.369 -3.149 0.039 -0.063 -0.011
H -1.819 0.083 -2.301 -1.799 3.283 0.652
H -0.381 -0.586 -2.941 0.008 -0.071 -0.003